A relaxed molecule: calculated positions (Å); atoms in the order of the SMILES, hydrogens last

atom  x (Å)   y (Å)   z (Å)
C1    -1.037  1.054   2.514
P2    -1.348  -0.146  1.152
C3    -2.377  0.912   0.060
C4    0.285   -0.130  0.238
C5    0.762   1.272   0.049
O6    0.588   1.927   -0.957
C7    0.147   -0.895  -1.073
C8    1.492   -1.193  -1.723
N9    2.327   -1.992  -0.827
H10   -0.813  2.061   2.162
H11   -1.931  1.095   3.135
H12   -0.216  0.700   3.137
H13   -2.641  0.368   -0.845
H14   -1.884  1.844   -0.217
H15   -3.301  1.139   0.592
H16   0.986   -0.647  0.899
H17   1.270   1.726   0.918
H18   -0.381  -1.834  -0.885
H19   -0.459  -0.315  -1.771
H20   1.314   -1.671  -2.691
H21   2.011   -0.255  -1.920
H22   1.947   -2.926  -0.738
H23   3.257   -2.095  -1.207

Bonds of each atom but hydrogen, with their lengths:
C1: P2 1.842, H10 1.090, H11 1.089, H12 1.090
P2: C1 1.842, C3 1.836, C4 1.871
C3: P2 1.836, H13 1.088, H14 1.090, H15 1.090
C4: P2 1.871, C5 1.493, C7 1.524, H16 1.093
C5: C4 1.493, O6 1.213, H17 1.104
O6: C5 1.213
C7: C4 1.524, C8 1.523, H18 1.094, H19 1.091
C8: C7 1.523, N9 1.462, H20 1.094, H21 1.090
N9: C8 1.462, H22 1.012, H23 1.010

Double bond: C5=O6

SMILES: CP(C)[C@H](C=O)CCN